Bond dissociation enthalpy by substituent (computed, isolated molecules, 298.15 K, ±0.6 kcal/mol)

| substituent | molecule | product | bond dissociation enthalpy (kcal/mol) |
| --- | --- | --- | --- |
| carbamoyl | CN(C)c1ccc2ccc(C(N)=O)cc2n1 | CN(C)c1ccc2ccc(C(N)=O)[c]c2n1 + [H] | 112.6 |
| tert-butyl | CN(C)c1ccc2ccc(C(C)(C)C)cc2n1 | CN(C)c1ccc2ccc(C(C)(C)C)[c]c2n1 + [H] | 113.3 |
| acetyl | CC(=O)c1ccc2ccc(N(C)C)nc2c1 | CC(=O)c1[c]c2nc(N(C)C)ccc2cc1 + [H] | 113.7 |
| cyclopropyl | CN(C)c1ccc2ccc(C3CC3)cc2n1 | CN(C)c1ccc2ccc(C3CC3)[c]c2n1 + [H] | 114.3 |
| aminomethyl | CN(C)c1ccc2ccc(CN)cc2n1 | CN(C)c1ccc2ccc(CN)[c]c2n1 + [H] | 114.5 |
| ethyl | CCc1ccc2ccc(N(C)C)nc2c1 | CCc1[c]c2nc(N(C)C)ccc2cc1 + [H] | 114.5 |
| vinyl | C=Cc1ccc2ccc(N(C)C)nc2c1 | C=Cc1[c]c2nc(N(C)C)ccc2cc1 + [H] | 114.9 |
| acetamido | CC(=O)Nc1ccc2ccc(N(C)C)nc2c1 | CC(=O)Nc1[c]c2nc(N(C)C)ccc2cc1 + [H] | 115.1 |
| trifluoromethyl | CN(C)c1ccc2ccc(C(F)(F)F)cc2n1 | CN(C)c1ccc2ccc(C(F)(F)F)[c]c2n1 + [H] | 116.1 |
| chloro | CN(C)c1ccc2ccc(Cl)cc2n1 | CN(C)c1ccc2ccc(Cl)[c]c2n1 + [H] | 116.3 |
| cyano | CN(C)c1ccc2ccc(C#N)cc2n1 | CN(C)c1ccc2ccc(C#N)[c]c2n1 + [H] | 116.4 |
| nitro | CN(C)c1ccc2ccc([N+](=O)[O-])cc2n1 | CN(C)c1ccc2ccc([N+](=O)[O-])[c]c2n1 + [H] | 117.4 |